Reaction thermochemistry, computed (gas phase, 298.15 K, ±0.02 to 0.05 eV)

reaction: reaction enthalpy (eV), Gibbs energy of reaction (eV)
Nc1ccc(CC(=C=O)[N+](=O)[O-])cc1 + 3 [H][H] (hydrogen) -> NC(=C=O)Cc1ccc(N)cc1 + 2 O (water): -4.443, -4.318
Nc1ccc(CC(=C=O)[N+](=O)[O-])cc1 + C (methane) -> CCc1ccc(N)cc1 + O=C=C[N+](=O)[O-]: 0.346, 0.231
Nc1ccc(CC(=C=O)[N+](=O)[O-])cc1 + ClCl (chlorine) -> Nc1ccc(CC(=C=O)[N+](=O)[O-])c(Cl)c1 + Cl (hydrogen chloride): -1.318, -1.271
Nc1ccc(CC(=C=O)[N+](=O)[O-])cc1 + O[N+](=O)[O-] (nitric acid) -> Nc1ccc(CC(=C=O)[N+](=O)[O-])c([N+](=O)[O-])c1 + O (water): -1.284, -1.180
Nc1ccc(CC(=C=O)[N+](=O)[O-])cc1 + C (methane) -> CC(=C=O)[N+](=O)[O-] + Cc1ccc(N)cc1: 0.170, 0.029
Nc1ccc(CC(=C=O)[N+](=O)[O-])cc1 + O[N+](=O)[O-] (nitric acid) -> Nc1ccc(CC(=C=O)[N+](=O)[O-])cc1[N+](=O)[O-] + O (water): -1.347, -1.276
Nc1ccc(CC(=C=O)[N+](=O)[O-])cc1 + ClCl (chlorine) -> Nc1ccc(C(Cl)C(=C=O)[N+](=O)[O-])cc1 + Cl (hydrogen chloride): -1.136, -1.103
Nc1ccc(CC(=C=O)[N+](=O)[O-])cc1 + ClCl (chlorine) -> Nc1ccc(CC(=C=O)[N+](=O)[O-])cc1Cl + Cl (hydrogen chloride): -1.300, -1.261
OCCc1cc(C=NO)c2c(c1)ncc1nnncc12 + O[N+](=O)[O-] (nitric acid) -> O=[N+]([O-])c1c(CCO)cc2ncc3nnncc3c2c1C=NO + O (water): -1.003, -0.912
OCCc1cc(C=NO)c2c(c1)ncc1nnncc12 + ClCl (chlorine) -> ON=Cc1cc(CC(O)Cl)cc2ncc3nnncc3c12 + Cl (hydrogen chloride): -1.453, -1.411
OCCc1cc(C=NO)c2c(c1)ncc1nnncc12 + O[N+](=O)[O-] (nitric acid) -> O=[N+]([O-])c1c(CCO)cc(C=NO)c2c1ncc1nnncc12 + O (water): -1.018, -0.936
OCCc1cc(C=NO)c2c(c1)ncc1nnncc12 + ClCl (chlorine) -> OCCc1cc(C=NO)c2c(c1)nc(Cl)c1nnncc12 + Cl (hydrogen chloride): -1.226, -1.196
OCCc1cc(C=NO)c2c(c1)ncc1nnncc12 + [H][H] (hydrogen) -> OCCc1cc(CNO)c2c(c1)ncc1nnncc12: -0.617, -0.242
OCCc1cc(C=NO)c2c(c1)ncc1nnncc12 + ClCl (chlorine) -> OCC(Cl)c1cc(C=NO)c2c(c1)ncc1nnncc12 + Cl (hydrogen chloride): -1.264, -1.224
OCCc1cc(C=NO)c2c(c1)ncc1nnncc12 + ClCl (chlorine) -> OCCc1cc2ncc3nnncc3c2c(C=NO)c1Cl + Cl (hydrogen chloride): -1.142, -1.114
OCCc1cc(C=NO)c2c(c1)ncc1nnncc12 -> C=Cc1cc(C=NO)c2c(c1)ncc1nnncc12 + O (water): 0.306, -0.184
c1cnc2c(c1)CCS2 + ClCl (chlorine) -> Clc1cnc2c(c1)CCS2 + Cl (hydrogen chloride): -1.224, -1.205
c1cnc2c(c1)CCS2 + ClCl (chlorine) -> Clc1ccc2c(n1)SCC2 + Cl (hydrogen chloride): -1.319, -1.298
c1cnc2c(c1)CCS2 + ClCl (chlorine) -> ClC1Cc2cccnc2S1 + Cl (hydrogen chloride): -1.257, -1.235
c1cnc2c(c1)CCS2 + O[N+](=O)[O-] (nitric acid) -> O=[N+]([O-])c1ccc2c(n1)SCC2 + O (water): -1.243, -1.187
c1cnc2c(c1)CCS2 + O[N+](=O)[O-] (nitric acid) -> O=[N+]([O-])c1ccnc2c1CCS2 + O (water): -1.211, -1.151
c1cnc2c(c1)CCS2 + OO (hydrogen peroxide) -> O=S1CCc2cccnc21 + O (water): -1.988, -1.936
c1cnc2c(c1)CCS2 + ClCl (chlorine) -> ClC1CSc2ncccc21 + Cl (hydrogen chloride): -1.263, -1.241
CC(C)C(C)CCl + C (methane) -> CC(C)CCl + CCC (propane): 0.125, 0.037
CC(C)C(C)CCl + ClCl (chlorine) -> CC(CCl)C(C)CCl + Cl (hydrogen chloride): -1.212, -1.197
CC(C)C(C)CCl + ClCl (chlorine) -> CC(CCl)C(C)(C)Cl + Cl (hydrogen chloride): -1.402, -1.357
CC(C)C(C)CCl + O (water) -> CC(C)C(C)CO + Cl (hydrogen chloride): 0.313, 0.324
CC(C)C(C)CCl -> C=C(C)C(C)C + Cl (hydrogen chloride): 0.555, 0.078